Conformers, calculated (isolated molecules, atoms numbered as in the SMILES, hydrogens last, from a machine-learned potential, ±0.1 kcal/mol):

CS(=O)(=O)[C@@H]1CC[C@@H](O)C[C@@H]1C(=O)O

conformer,shape,ΔE (kcal/mol)
1,C1-S2-C5-C6 -124°; C7-C8-O9-H24 -60°; C10-C11-C12-O13 -159°; C11-C12-O14-H28 178°; S2 on C5 axial; O9 on C8 axial; C12 on C11 equatorial,0.00
2,C1-S2-C5-C6 33°; C7-C8-O9-H24 -60°; C10-C11-C12-O13 -101°; C11-C12-O14-H28 -179°; S2 on C5 equatorial; O9 on C8 equatorial; C12 on C11 axial,0.90
3,C1-S2-C5-C6 34°; C7-C8-O9-H24 59°; C10-C11-C12-O13 -102°; C11-C12-O14-H28 -179°; S2 on C5 equatorial; O9 on C8 equatorial; C12 on C11 axial,1.30
4,C1-S2-C5-C6 -169°; C7-C8-O9-H24 -62°; C10-C11-C12-O13 -8°; C11-C12-O14-H28 -178°; S2 on C5 axial; O9 on C8 axial; C12 on C11 equatorial,1.72
5,C1-S2-C5-C6 -179°; C7-C8-O9-H24 -67°; C10-C11-C12-O13 -50°; C11-C12-O14-H28 176°; S2 on C5 equatorial; O9 on C8 equatorial; C12 on C11 axial,1.86

CS(=O)(=O)[C@@H]1CC[C@@H](O)C[C@@H]1C(N)=O

conformer,shape,ΔE (kcal/mol)
1,C1-S2-C5-C6 45°; C7-C8-O9-H24 -169°; C10-C11-C12-N13 132°; C11-C12-N13-H28 174°; S2 on C5 equatorial; O9 on C8 equatorial; C12 on C11 axial,0.00
2,C1-S2-C5-C6 -76°; C7-C8-O9-H24 -167°; C10-C11-C12-N13 143°; C11-C12-N13-H28 169°; S2 on C5 equatorial; O9 on C8 equatorial; C12 on C11 axial; hydrogen bond N13-H···O3 2.23 Å,0.47
3,C1-S2-C5-C6 45°; C7-C8-O9-H24 59°; C10-C11-C12-N13 129°; C11-C12-N13-H28 174°; S2 on C5 equatorial; O9 on C8 equatorial; C12 on C11 axial,0.55
4,C1-S2-C5-C6 -128°; C7-C8-O9-H24 -174°; C10-C11-C12-N13 14°; C11-C12-N13-H28 -26°; S2 on C5 axial; O9 on C8 axial; C12 on C11 equatorial,0.56
5,C1-S2-C5-C6 -76°; C7-C8-O9-H24 62°; C10-C11-C12-N13 141°; C11-C12-N13-H28 21°; S2 on C5 equatorial; O9 on C8 equatorial; C12 on C11 axial; hydrogen bond N13-H···O4 2.26 Å,1.47

CS(=O)(=O)[C@@H]1CC[C@@H](O)C[C@H]1C(N)=O

conformer,shape,ΔE (kcal/mol)
1,C1-S2-C5-C6 -150°; C7-C8-O9-H24 65°; C10-C11-C12-N13 -123°; C11-C12-N13-H28 -174°; S2 on C5 equatorial; O9 on C8 equatorial; C12 on C11 equatorial,0.00
2,C1-S2-C5-C6 -142°; C7-C8-O9-H24 -59°; C10-C11-C12-N13 -106°; C11-C12-N13-H28 -26°; S2 on C5 equatorial; O9 on C8 equatorial; C12 on C11 equatorial,0.05
3,C1-S2-C5-C6 -156°; C7-C8-O9-H24 -56°; C10-C11-C12-N13 11°; C11-C12-N13-H28 22°; S2 on C5 axial; O9 on C8 axial; C12 on C11 axial; hydrogen bond N13-H···O9 1.91 Å,0.52
4,C1-S2-C5-C6 -65°; C7-C8-O9-H24 155°; C10-C11-C12-N13 180°; C11-C12-N13-H28 3°; hydrogen bond O9-H···O14 1.91 Å; hydrogen bond N13-H···O3 1.84 Å,0.64
5,C1-S2-C5-C6 63°; C7-C8-O9-H24 77°; C10-C11-C12-N13 -161°; C11-C12-N13-H28 -6°; hydrogen bond O9-H···O14 1.89 Å; hydrogen bond N13-H···O4 2.13 Å,1.00

CS(=O)(=O)[C@@H]1CC[C@H](O)C[C@@H]1C(N)=O

conformer,shape,ΔE (kcal/mol)
1,C1-S2-C5-C6 -129°; C7-C8-O9-H24 -56°; C10-C11-C12-N13 15°; C11-C12-N13-H28 -22°; S2 on C5 axial; O9 on C8 equatorial; C12 on C11 equatorial,0.00
2,C1-S2-C5-C6 -128°; C7-C8-O9-H24 53°; C10-C11-C12-N13 13°; C11-C12-N13-H28 -173°; S2 on C5 axial; O9 on C8 equatorial; C12 on C11 equatorial,0.17
3,C1-S2-C5-C6 -41°; C7-C8-O9-H24 -66°; C10-C11-C12-N13 -34°; C11-C12-N13-H28 -167°; S2 on C5 axial; O9 on C8 equatorial; C12 on C11 equatorial,3.87
4,C1-S2-C5-C6 -37°; C7-C8-O9-H24 -177°; C10-C11-C12-N13 -36°; C11-C12-N13-H28 -168°; S2 on C5 axial; O9 on C8 equatorial; C12 on C11 equatorial,3.92
5,C1-S2-C5-C6 86°; C7-C8-O9-H24 -178°; C10-C11-C12-N13 156°; C11-C12-N13-H28 165°; S2 on C5 axial; O9 on C8 equatorial; C12 on C11 equatorial,4.27

CS[C@@H]1C[C@H](C(C)(C)C)CC[C@H]1C(C)=O

conformer,shape,ΔE (kcal/mol)
1,C1-S2-C3-C4 -129°; C4-C5-C6-C7 -63°; C11-C12-C13-C14 -105°; S2 on C3 equatorial; C6 on C5 equatorial; C13 on C12 equatorial,0.00
2,C1-S2-C3-C4 -81°; C4-C5-C6-C7 61°; C11-C12-C13-C14 -114°; S2 on C3 equatorial; C6 on C5 equatorial; C13 on C12 equatorial,0.20
3,C1-S2-C3-C4 75°; C4-C5-C6-C7 58°; C11-C12-C13-C14 72°; S2 on C3 equatorial; C6 on C5 equatorial; C13 on C12 equatorial,0.56
4,C1-S2-C3-C4 60°; C4-C5-C6-C7 59°; C11-C12-C13-C14 -120°; S2 on C3 equatorial; C6 on C5 equatorial; C13 on C12 equatorial,0.61
5,C1-S2-C3-C4 -73°; C4-C5-C6-C7 177°; C11-C12-C13-C14 80°; S2 on C3 equatorial; C6 on C5 equatorial; C13 on C12 equatorial,1.24

CS[C@@H]1C[C@@H](C(C)(C)C)CC[C@H]1S

conformer,shape,ΔE (kcal/mol)
1,C1-S2-C3-C4 -159°; C4-C5-C6-C7 61°; C11-C12-S13-H35 60°; S2 on C3 axial; C6 on C5 equatorial; S13 on C12 axial,0.00
2,C1-S2-C3-C4 -74°; C4-C5-C6-C7 -60°; C11-C12-S13-H35 58°; S2 on C3 axial; C6 on C5 equatorial; S13 on C12 axial,0.49
3,C1-S2-C3-C4 -75°; C4-C5-C6-C7 53°; C11-C12-S13-H35 175°,3.21
4,C1-S2-C3-C4 -77°; C4-C5-C6-C7 54°; C11-C12-S13-H35 172°,3.34
5,C1-S2-C3-C4 72°; C4-C5-C6-C7 -73°; C11-C12-S13-H35 164°; S2 on C3 equatorial; C6 on C5 axial; S13 on C12 equatorial,3.57